Deprotonation enthalpies (calculated, gas phase, 298.15 K, ±0.5 kcal/mol)

O=C(O)C(=CF)C1CC1

ion formed: atom | deprotonation enthalpy (kcal/mol)
O=C([O-])C(=CF)C1CC1: O | 337.3

O=C(O)C=C(C(=O)O)C1CC1

O=C(O)C=C(C(=O)[O-])C1CC1: O | 317.2

O=C(O)C=C(CCO)C1CC1

O=C([O-])C=C(CCO)C1CC1: O | 334.1

O=C(O)C=C(Oc1ccccc1)C1CC1

O=C([O-])C=C(Oc1ccccc1)C1CC1: O | 342.7

O=C(O)CC(=CBr)C1CC1

O=C([O-])CC(=CBr)C1CC1: O | 337.3
O=C(O)[CH-]C(=CBr)C1CC1: C | 347.9

O=C(O)CC=C(C(F)F)C1CC1

O=C([O-])CC=C(C(F)F)C1CC1: O | 335.7
O=C(O)[CH-]C=C(C(F)F)C1CC1: C | 339.7

O=C(O)CC=C(Oc1ccccc1)C1CC1

O=C([O-])CC=C(Oc1ccccc1)C1CC1: O | 338.5
O=C(O)[CH-]C=C(Oc1ccccc1)C1CC1: C | 349.6